A relaxed molecule, calculated positions (Å). Atoms in no particular order

atom x y z
C1 -0.928 2.571 -0.238
H2 -0.976 3.315 -1.027
O3 0.515 3.865 1.119
H4 1.116 -1.853 -2.103
N5 1.213 1.766 0.604
H6 1.062 0.896 0.114
C7 0.343 2.798 0.563
H8 2.055 1.902 1.134
H9 -0.148 -0.957 1.766
N10 0.376 -1.242 -0.245
H11 -0.126 -2.656 1.260
H12 -0.976 -0.972 -1.810
C13 -0.991 -1.037 -0.723
H14 1.397 -1.773 1.496
H15 2.078 -2.354 -0.708
C16 0.371 -1.684 1.146
H17 0.560 -3.193 -1.076
H18 -1.781 2.680 0.427
C19 -1.469 0.278 -0.160
C20 1.064 -2.217 -1.080
O21 -2.149 0.415 0.822
O22 -0.938 1.293 -0.872
H23 -1.669 -1.839 -0.410

SMILES: CN(C)CC(=O)OCC(N)=O